Geometry, computed (isolated molecules, Å, at the energy minimum):

27
C11H11FO3S
C -1.239 0.169 3.127
H -2.268 -0.094 2.881
H 1.331 -0.080 4.300
C 0.422 1.236 -2.777
S -0.460 -1.442 3.497
C 0.088 -0.562 -4.300
O 0.677 2.085 -0.196
H 0.718 1.385 -4.911
O 0.047 1.962 2.266
H -0.524 -2.444 -3.493
C 0.046 0.406 -1.718
C -0.570 0.914 2.005
H 1.529 -0.505 2.568
O -0.588 -2.294 2.292
H -0.551 -1.590 -1.165
H -1.169 -0.577 0.553
C 0.439 0.757 -4.079
C -0.636 0.348 0.692
H -1.207 0.761 4.040
H 1.844 -1.726 3.830
C -0.293 -0.925 -1.977
H 0.581 2.328 0.764
F 0.105 -1.033 -5.554
C -0.273 -1.418 -3.273
C 0.018 0.946 -0.352
C 1.240 -0.867 3.553
H 0.694 2.261 -2.572
SMILES: C[S@](=O)CC(=O)/C=C(\O)c1ccc(F)cc1

18
C7H9NO
C 1.162 -0.295 -0.254
H -1.075 -0.093 -1.490
H 2.326 1.025 -1.387
C 1.699 0.144 -1.540
H -1.352 0.551 -3.203
H 2.364 -0.628 -1.935
H -0.914 1.031 0.883
H -2.245 1.376 1.954
O -1.752 -0.537 3.490
N -1.458 0.811 1.696
H 0.809 -0.962 2.879
H 1.029 0.845 -3.507
C 0.647 0.462 -2.569
C 0.697 -0.658 0.798
C -0.664 0.301 -2.409
C 0.089 -1.048 2.066
H -0.228 -2.089 2.039
C -1.134 -0.235 2.489
SMILES: C=CCC#CCC(N)=O

48
C16H28O4
H 0.596 0.139 3.267
H -3.094 0.661 2.690
O -2.892 -0.217 -0.401
H -4.040 -0.228 -2.056
C -1.474 -0.120 1.499
H 2.810 -0.268 1.232
H -0.076 2.276 -2.221
C -2.429 -0.930 0.629
C 1.876 0.221 1.536
H -0.425 -1.261 -3.265
H 1.919 -2.503 2.570
H 0.241 -2.237 2.977
C 1.430 0.267 -0.777
C 1.961 1.670 -0.352
H -0.199 -2.225 0.633
H 1.287 2.468 -0.660
C 1.634 0.471 -3.238
C -0.476 1.262 -2.215
H -3.278 -1.800 -1.687
H 3.007 2.086 1.542
C 0.831 -0.274 0.531
H 1.123 0.439 -4.202
H -1.113 -0.810 2.256
C 1.076 -1.833 2.405
O 1.074 2.534 1.793
C 2.051 1.695 1.202
H 0.812 -1.946 -2.207
H -0.997 1.118 -3.164
H 2.235 -0.391 3.607
H 0.226 2.177 1.506
O -0.418 0.443 0.739
H 2.930 1.872 -0.807
H -1.565 1.536 2.860
C 0.752 -1.760 0.878
H -2.545 1.736 1.394
H -0.720 -1.383 -1.531
H 1.517 -2.281 0.304
H 2.304 -0.373 -0.945
H -1.197 1.176 -1.410
C 0.042 -1.175 -2.282
H 2.103 1.450 -3.142
C 0.639 0.220 -2.101
C -3.779 -0.929 -1.272
C -2.220 1.028 2.153
H 2.421 -0.285 -3.247
H -4.663 -1.251 -0.729
C 1.452 -0.395 2.852
O -2.751 -2.070 0.858
SMILES: COC(=O)[C@H](C)O[C@]12CCC[C@@H]1[C@H](O)C[C@@H]2C(C)(C)C

43
C15H27N
C -0.746 1.191 0.565
H -1.807 -0.161 1.833
H 2.366 -0.161 1.244
H -0.617 -1.714 -3.834
H -2.497 2.447 0.591
H -2.471 -0.047 0.211
C 1.404 2.409 1.007
C 1.370 -2.924 -0.871
C -0.788 -1.387 0.402
H 1.896 -2.126 -1.403
H 1.594 2.523 -0.066
H -1.716 2.264 2.154
H 2.420 -2.588 0.995
H -0.097 -3.269 -2.428
C -1.534 -0.101 0.773
C 1.392 -2.659 0.630
H 2.379 2.347 1.496
H 0.552 -0.532 -1.983
H -1.324 -2.217 0.878
C 0.629 1.114 1.229
C -1.523 2.397 1.083
H 0.470 0.996 2.311
H -1.903 -1.910 -1.325
C 1.396 -0.108 0.740
H -0.562 -3.852 -0.841
H -0.634 3.864 -0.208
C -0.846 -1.732 -1.098
C -0.068 -3.028 -1.364
C -0.929 -0.785 -3.343
H 1.911 -3.844 -1.096
H -0.586 1.319 -0.509
H -0.573 0.050 -3.944
H -2.018 -0.756 -3.345
C -0.751 3.694 0.867
C 0.629 3.620 1.513
H 1.189 4.537 1.322
H -1.311 4.542 1.264
H 1.611 0.009 -0.327
H 0.936 -3.517 1.133
H 0.478 -1.423 2.105
H 0.512 3.541 2.598
C 0.622 -1.396 1.017
N -0.455 -0.627 -1.976
SMILES: CN[C@H]1CCC[C@H]2C[C@H]3CCCC[C@@H]3C[C@H]21